Computed bond strengths (isolated molecules, 298.15 K, some bonds left out, from a machine-learned potential, ±0.5 kcal/mol):

O=C(O)CC(=O)Cc1ccc(C(F)(F)F)cc1:

bond: radicals formed; bond dissociation enthalpy (kcal/mol)
- C-C: O=[C]CC(=O)O + [CH2]c1ccc(C(F)(F)F)cc1; 73.2
- C-C: [CH2]C(=O)O + O=[C]Cc1ccc(C(F)(F)F)cc1; 79.5
- C-H: O=C(O)CC(=O)[CH]c1ccc(C(F)(F)F)cc1 + [H]; 85.2
- C-C: O=[C]O + [CH2]C(=O)Cc1ccc(C(F)(F)F)cc1; 85.9
- C-H: O=C(O)[CH]C(=O)Cc1ccc(C(F)(F)F)cc1 + [H]; 92.5
- C-C: [CH2]C(=O)CC(=O)O + FC(F)(F)c1cc[c]cc1; 97.9
- C-O: O=[C]CC(=O)Cc1ccc(C(F)(F)F)cc1 + [OH]; 109.2
- C-C: O=C(O)CC(=O)Cc1cc[c]cc1 + F[C](F)F; 110.5
- O-H: [O]C(=O)CC(=O)Cc1ccc(C(F)(F)F)cc1 + [H]; 110.7
- C-H: O=C(O)CC(=O)Cc1[c]cc(C(F)(F)F)cc1 + [H]; 113.4
- C-H: O=C(O)CC(=O)Cc1c[c]c(C(F)(F)F)cc1 + [H]; 114.1
- C-F: O=C(O)CC(=O)Cc1ccc([C](F)F)cc1 + [F]; 119.1

O=C(O)CC(=O)F:

- C-C: O=[C]O + [CH2]C(=O)F; 84.5
- C-C: [CH2]C(=O)O + O=[C]F; 88.3
- C-H: O=C(O)[CH]C(=O)F + [H]; 94.4
- C-O: O=[C]CC(=O)F + [OH]; 109.5
- O-H: [O]C(=O)CC(=O)F + [H]; 111.6
- C-F: O=[C]CC(=O)O + [F]; 120.3

O=C(O)CC(=O)Oc1ccccc1:

- C-O: O=[C]CC(=O)O + [O]c1ccccc1; 77.0
- C-C: O=[C]O + [CH2]C(=O)Oc1ccccc1; 86.6
- C-H: O=C(O)[CH]C(=O)Oc1ccccc1 + [H]; 93.4
- C-O: [O]C(=O)CC(=O)O + [c]1ccccc1; 102.3
- C-O: O=[C]CC(=O)Oc1ccccc1 + [OH]; 109.4
- O-H: [O]C(=O)CC(=O)Oc1ccccc1 + [H]; 110.9
- C-H: O=C(O)CC(=O)Oc1c[c]ccc1 + [H]; 113.0
- C-H: O=C(O)CC(=O)Oc1cc[c]cc1 + [H]; 113.4
- C-H: O=C(O)CC(=O)Oc1[c]cccc1 + [H]; 114.4

O=C(O)CC(=O)c1cccs1:

- C-C: [CH2]C(=O)O + O=[C]c1cccs1; 78.8
- C-C: O=[C]O + [CH2]C(=O)c1cccs1; 85.6
- C-H: O=C(O)[CH]C(=O)c1cccs1 + [H]; 91.2
- C-C: O=[C]CC(=O)O + [c]1cccs1; 105.8
- C-O: O=[C]CC(=O)c1cccs1 + [OH]; 109.8
- O-H: [O]C(=O)CC(=O)c1cccs1 + [H]; 110.8
- C-H: O=C(O)CC(=O)c1[c]ccs1 + [H]; 115.6
- C-H: O=C(O)CC(=O)c1c[c]cs1 + [H]; 116.3
- C-H: O=C(O)CC(=O)c1cc[c]s1 + [H]; 117.7

O=C(O)CCC(=O)C(=O)O:

- C-C: [CH2]C(=O)O + [CH2]C(=O)C(=O)O; 79.8
- C-C: O=[C]CCC(=O)O + O=[C]O; 82.0
- C-C: [CH2]CC(=O)O + O=[C]C(=O)O; 88.9
- C-H: O=C(O)C[CH]C(=O)C(=O)O + [H]; 92.1
- C-C: O=[C]O + [CH2]CC(=O)C(=O)O; 93.6
- C-H: O=C(O)[CH]CC(=O)C(=O)O + [H]; 95.6
- C-O: O=[C]C(=O)CCC(=O)O + [OH]; 109.8
- C-O: O=[C]CCC(=O)C(=O)O + [OH]; 110.5
- O-H: [O]C(=O)CCC(=O)C(=O)O + [H]; 111.2

O=C(O)C[SiH3]:

- C-Si: [CH2]C(=O)O + [SiH3]; 82.9
- C-C: O=[C]O + [CH2][SiH3]; 90.7
- Si-H: O=C(O)C[SiH2] + [H]; 92.3
- C-H: O=C(O)[CH][SiH3] + [H]; 95.5
- C-O: O=[C]C[SiH3] + [OH]; 108.0
- O-H: [O]C(=O)C[SiH3] + [H]; 108.3

O=C(S)CBr:

- C-Br: [CH2]C(=O)S + [Br]; 62.1
- C-S: O=[C]CBr + [SH]; 72.5
- C-C: O=[C]S + [CH2]Br; 77.3
- S-H: O=C([S])CBr + [H]; 86.9
- C-H: O=C(S)[CH]Br + [H]; 92.9

O=C(S)CC(F)F:

- C-S: O=[C]CC(F)F + [SH]; 75.0
- C-C: O=[C]S + [CH2]C(F)F; 81.3
- C-C: [CH2]C(=O)S + F[CH]F; 88.7
- S-H: O=C([S])CC(F)F + [H]; 89.2
- C-H: O=C(S)[CH]C(F)F + [H]; 97.1
- C-H: O=C(S)C[C](F)F + [H]; 102.6
- C-F: O=C(S)C[CH]F + [F]; 120.8